# Calculated geometry and vibrations (isolated molecules, Å, at the energy minimum)

## O=C[C@@H](O)[C@H](O)CCCl, C5H9ClO3

18
O=C[C@@H](O)[C@H](O)CCCl C5H9ClO3
H -0.6969 1.1538 0.7470
H -1.2613 -0.5863 -0.8614
H 0.7311 -0.6227 -2.2402
H 0.7489 -2.0589 0.4161
H 1.4281 1.7231 -2.2935
H 0.8618 1.9855 -0.6409
C 0.7827 -0.0773 -1.2987
C -1.4213 -0.4997 1.8348
O 0.8763 0.0993 1.5882
O -0.0519 -2.0098 -0.1158
Cl -0.9037 1.8999 -2.1827
O -1.1664 -0.8336 2.9669
C -0.3733 0.1232 0.9465
H -2.4269 -0.6220 1.4057
H 1.7594 -0.2749 -0.8507
C -0.2885 -0.6378 -0.3714
C 0.7020 1.4126 -1.5497
H 0.6999 -0.1746 2.4997

Vibrational wavenumbers, cm⁻¹: 52, 59, 116, 137, 196, 250, 258, 298, 321, 405, 461, 511, 523, 657, 705, 730, 804, 862, 943, 975, 1017, 1040, 1094, 1128, 1147, 1206, 1219, 1269, 1301, 1326, 1349, 1366, 1387, 1405, 1431, 1446, 1478, 1504, 1776, 2988, 2998, 3048, 3084, 3097, 3111, 3160, 3704, 3798
Zero-point energy: 90.3 kcal/mol
Entropy at 298.15 K (vibrations below 60 cm^-1 counted as 60): 415.6 J/(mol K)
Rotational constants (GHz): 2.285, 0.740, 0.687

## O=C[C@@H](O)[C@@H](O)CCF, C5H9FO3

18
O=C[C@@H](O)[C@@H](O)CCF C5H9FO3
C 0.1985 -1.0538 0.9522
O -0.2783 -2.1734 0.2617
H -1.2267 0.2967 0.1042
C -0.3945 -1.0056 2.3405
H -1.0984 1.3097 -2.1851
F 0.3350 2.5504 -1.5252
C -0.1342 0.2275 0.1874
O -1.1657 -1.8621 2.7102
H 1.2897 -1.0963 1.0613
H 0.4410 1.2762 -3.0757
H 0.1892 -0.7524 -1.6791
C -0.0131 1.3131 -2.0883
H -0.8615 -2.6343 0.8815
H 0.4208 2.0731 0.4249
O 0.3740 1.2887 0.9776
C 0.4687 0.1907 -1.2063
H -0.1018 -0.1675 2.9832
H 1.5572 0.2192 -1.1249

Vibrational wavenumbers, cm⁻¹: 56, 80, 108, 147, 211, 251, 293, 340, 408, 415, 446, 475, 503, 537, 772, 843, 856, 919, 967, 999, 1074, 1078, 1137, 1144, 1180, 1238, 1265, 1284, 1290, 1333, 1354, 1385, 1400, 1418, 1435, 1467, 1475, 1523, 1762, 2985, 3005, 3043, 3049, 3068, 3106, 3130, 3702, 3823
Zero-point energy: 91.2 kcal/mol
Entropy at 298.15 K (vibrations below 60 cm^-1 counted as 60): 405.5 J/(mol K)
Rotational constants (GHz): 3.631, 0.824, 0.713

## O=C[C@@H](O)[C@@H](O)CF, C4H7FO3

15
O=C[C@@H](O)[C@@H](O)CF C4H7FO3
F 2.5625 -1.2584 0.1879
H -0.9710 -0.1825 -1.2619
C 1.6409 -0.4842 -0.5130
C -1.8986 0.5806 0.4798
H 1.4011 -1.0134 -1.4352
H -0.8106 2.3235 -0.4176
H 0.6810 0.2120 1.2588
C 0.4133 -0.3403 0.3517
H -2.3595 -0.3343 0.8705
C -0.6763 0.4231 -0.3950
H 0.5903 -2.1551 0.9979
O -0.1286 -1.6069 0.6728
O -0.2008 1.6750 -0.7980
O -2.3343 1.6804 0.7303
H 2.0904 0.4807 -0.7291

Vibrational wavenumbers, cm⁻¹: 73, 99, 125, 186, 262, 311, 350, 368, 424, 454, 487, 565, 770, 858, 915, 979, 1052, 1084, 1131, 1148, 1186, 1244, 1269, 1295, 1329, 1358, 1386, 1407, 1429, 1474, 1510, 1766, 2996, 3024, 3038, 3072, 3154, 3700, 3827
Zero-point energy: 73.1 kcal/mol
Entropy at 298.15 K (vibrations below 60 cm^-1 counted as 60): 380.9 J/(mol K)
Rotational constants (GHz): 4.224, 1.166, 0.974

## O=C[C@@H](O)[C@H](O)CF, C4H7FO3

15
O=C[C@@H](O)[C@H](O)CF C4H7FO3
H 1.0263 0.9098 0.9467
F -1.4290 1.5911 1.4405
H -0.6445 1.1842 -0.9050
H -1.6885 -0.4063 1.3731
O -0.9083 -0.8614 -1.0893
C 1.1209 0.2683 -1.6341
H 1.8678 1.0485 -1.4226
C 0.2918 0.1367 0.7137
H 0.3544 -1.7671 0.5152
O 0.8951 -1.1103 0.9691
C -0.1041 0.2413 -0.7557
H -0.5254 -1.2336 -1.8964
C -0.9114 0.3163 1.6192
O 1.2674 -0.5239 -2.5333
H -0.6125 0.2065 2.6589

Vibrational wavenumbers, cm⁻¹: 71, 102, 145, 210, 236, 275, 318, 434, 453, 489, 547, 673, 727, 829, 936, 1003, 1028, 1067, 1105, 1142, 1183, 1237, 1264, 1292, 1346, 1363, 1393, 1424, 1430, 1452, 1520, 1776, 2986, 3015, 3068, 3077, 3141, 3704, 3772
Zero-point energy: 73.2 kcal/mol
Entropy at 298.15 K (vibrations below 60 cm^-1 counted as 60): 377.9 J/(mol K)
Rotational constants (GHz): 3.556, 1.268, 1.161

## O=CC[C@@H](O)[C@H](O)C(=O)O, C5H8O5

18
O=CC[C@@H](O)[C@H](O)C(=O)O C5H8O5
C -0.1308 0.5131 -1.3235
H 0.5192 -1.7601 -1.1013
O 1.5736 -0.6373 -0.1667
O -0.3642 -1.9051 -1.4906
O 1.6628 -0.0678 2.5432
O -0.9568 1.6411 -1.2995
H 1.1573 1.3656 0.1332
H -0.8728 -0.7364 1.0512
C 0.4588 0.0532 2.4737
C -0.2889 0.1824 1.1795
C 0.6312 0.4187 -0.0054
H -1.8113 1.3436 -1.6421
H 0.6151 0.5853 -2.1236
H -1.0104 0.9974 1.2616
H -0.1480 0.0567 3.3926
C -0.9724 -0.7288 -1.6084
H 2.0634 -0.6944 0.6633
O -2.1260 -0.6274 -1.9372

Vibrational wavenumbers, cm⁻¹: 71, 88, 100, 167, 182, 219, 286, 321, 372, 440, 484, 498, 554, 597, 618, 681, 769, 782, 804, 844, 926, 967, 1051, 1109, 1126, 1156, 1236, 1255, 1265, 1292, 1341, 1354, 1401, 1423, 1431, 1440, 1461, 1482, 1762, 1826, 2973, 3014, 3024, 3058, 3092, 3547, 3712, 3746
Zero-point energy: 87.7 kcal/mol
Entropy at 298.15 K (vibrations below 60 cm^-1 counted as 60): 410.2 J/(mol K)
Rotational constants (GHz): 2.318, 0.866, 0.783

## O=CC[C@@H](O)[C@H](O)C1CC1, C7H12O3

22
O=CC[C@@H](O)[C@H](O)C1CC1 C7H12O3
H 1.0053 -1.7281 2.1607
C 0.2439 -0.6369 0.7625
H 1.5091 1.5010 -2.5343
H 2.4387 -0.6583 -0.1329
H -0.6140 2.9031 -0.7677
H 0.4395 -1.2699 -1.2648
H 0.3992 0.2810 1.3382
H -1.3848 -1.9822 0.3028
O -0.7745 -1.4142 3.2557
H -0.1447 2.0425 -3.0965
H -2.6080 -1.7158 2.5075
O 1.1407 -1.6461 1.2113
C -1.5563 -1.4334 2.3318
C 0.4767 1.6894 -2.2885
H -1.8953 -0.3261 0.5736
H -1.2032 0.5687 -1.4261
C -1.1955 -1.0938 0.9142
C 0.6307 -0.3581 -0.6830
C 0.1929 2.1991 -0.9017
H 1.0466 2.3355 -0.2558
C -0.1546 0.7844 -1.2728
O 2.0079 -0.0420 -0.7340

Vibrational wavenumbers, cm⁻¹: 57, 76, 107, 142, 164, 210, 256, 284, 341, 425, 448, 466, 491, 538, 616, 680, 783, 792, 821, 836, 902, 935, 966, 997, 1042, 1056, 1076, 1087, 1100, 1136, 1142, 1184, 1209, 1230, 1231, 1252, 1291, 1324, 1369, 1393, 1399, 1422, 1432, 1450, 1462, 1468, 1517, 1768, 2950, 2978, 3026, 3034, 3076, 3149, 3158, 3167, 3240, 3257, 3791, 3796
Zero-point energy: 117.2 kcal/mol
Entropy at 298.15 K (vibrations below 60 cm^-1 counted as 60): 421.7 J/(mol K)
Rotational constants (GHz): 2.619, 0.753, 0.652